# Effects of one substituent (calculated, gas phase, 298.15 K, ±0.6 kcal/mol)

## Bond dissociation enthalpy

substituent: molecule | product | bond dissociation enthalpy (kcal/mol)
- tert-butyl: CC(C)(C)c1ccc2cccc(C(C)(C)C)c2c1 | CC(C)(C)c1ccc2c[c]cc(C(C)(C)C)c2c1 + [H] | 112.5
- chloro: CC(C)(C)c1cccc2ccc(Cl)cc12 | CC(C)(C)c1c[c]cc2ccc(Cl)cc12 + [H] | 112.7
- acetyl: CC(=O)c1ccc2cccc(C(C)(C)C)c2c1 | CC(=O)c1ccc2c[c]cc(C(C)(C)C)c2c1 + [H] | 112.5
- methylsulfonyl: CC(C)(C)c1cccc2ccc(S(C)(=O)=O)cc12 | CC(C)(C)c1c[c]cc2ccc(S(C)(=O)=O)cc12 + [H] | 112.6
- acetoxy: CC(=O)Oc1ccc2cccc(C(C)(C)C)c2c1 | CC(=O)Oc1ccc2c[c]cc(C(C)(C)C)c2c1 + [H] | 112.6

## Proton affinity

substituent: molecule | product | proton affinity (kcal/mol)
- aminomethyl: NCNC(=O)NCCl | NCNC(=[OH+])NCCl | 219.7
- methylthio: CSNC(=O)NCCl | CSNC(=[OH+])NCCl | 208.7
- 2-oxopropyl: CC(=O)CNC(=O)NCCl | CC(=O)CNC(=[OH+])NCCl | 217.2
- benzyl: O=C(NCCl)NCc1ccccc1 | [OH+]=C(NCCl)NCc1ccccc1 | 218.1
- bromo: O=C(NBr)NCCl | [OH+]=C(NBr)NCCl | 203.9